**Conformers, calculated (isolated molecules, atoms numbered as in the SMILES, hydrogens last, ±0.1 kcal/mol)**

O=[N+]([O-])/C=C/C(O)O:

{"conformer": "1", "shape": "O1-N2-C4-C5 179°; C4-C5-C6-O7 125°; C5-C6-O7-H12 -58°; C5-C6-O8-H13 -178°", "relative_energy_kcal_per_mol": 0.00}
{"conformer": "2", "shape": "O1-N2-C4-C5 -176°; C4-C5-C6-O7 -137°; C5-C6-O7-H12 -175°; C5-C6-O8-H13 -64°", "relative_energy_kcal_per_mol": 0.63}
{"conformer": "3", "shape": "O1-N2-C4-C5 178°; C4-C5-C6-O7 -110°; C5-C6-O7-H12 -60°; C5-C6-O8-H13 -178°", "relative_energy_kcal_per_mol": 1.35}
{"conformer": "4", "shape": "O1-N2-C4-C5 178°; C4-C5-C6-O7 9°; C5-C6-O7-H12 -161°; C5-C6-O8-H13 167°", "relative_energy_kcal_per_mol": 3.06}
{"conformer": "5", "shape": "O1-N2-C4-C5 180°; C4-C5-C6-O7 -120°; C5-C6-O7-H12 162°; C5-C6-O8-H13 -168°", "relative_energy_kcal_per_mol": 4.19}

O=[N+]([O-])/C=C\C(O)O:

{"conformer": "1", "shape": "O1-N2-C4-C5 -166°; C4-C5-C6-O7 166°; C5-C6-O7-H12 174°; C5-C6-O8-H13 77°; hydrogen bond O8-H···O3 2.14 Å", "relative_energy_kcal_per_mol": 0.00}
{"conformer": "2", "shape": "O1-N2-C4-C5 0°; C4-C5-C6-O7 65°; C5-C6-O7-H12 -65°; C5-C6-O8-H13 64°; hydrogen bond O7-H···O1 2.07 Å; hydrogen bond O8-H···O1 2.08 Å", "relative_energy_kcal_per_mol": 1.02}
{"conformer": "3", "shape": "O1-N2-C4-C5 144°; C4-C5-C6-O7 71°; C5-C6-O7-H12 -57°; C5-C6-O8-H13 177°; hydrogen bond O7-H···O3 1.94 Å", "relative_energy_kcal_per_mol": 1.02}
{"conformer": "4", "shape": "O1-N2-C4-C5 -176°; C4-C5-C6-O7 -88°; C5-C6-O7-H12 -58°; C5-C6-O8-H13 -174°", "relative_energy_kcal_per_mol": 1.54}

C#C[C@H]1S[C@H](O)N[C@@]2(CC)CNCC[C@H]2[C@H]1P(C)C:

{"conformer": "1", "shape": "S4-C5-O6-H23 49°; N7-C8-C9-C10 176°; C15-C16-P17-C18 -77°; N7 on C8 axial; C9 on C8 equatorial; C16 on C15 equatorial", "relative_energy_kcal_per_mol": 0.00}
{"conformer": "2", "shape": "S4-C5-O6-H23 -179°; N7-C8-C9-C10 158°; C15-C16-P17-C18 -79°; N7 on C8 axial; C9 on C8 equatorial; C16 on C15 equatorial; hydrogen bond N7-H···N12 2.24 Å", "relative_energy_kcal_per_mol": 0.36}
{"conformer": "3", "shape": "S4-C5-O6-H23 -180°; N7-C8-C9-C10 157°; C15-C16-P17-C18 36°; N7 on C8 axial; C9 on C8 equatorial; C16 on C15 equatorial; hydrogen bond N7-H···N12 2.23 Å", "relative_energy_kcal_per_mol": 1.44}
{"conformer": "4", "shape": "S4-C5-O6-H23 47°; N7-C8-C9-C10 -39°; C15-C16-P17-C18 -76°; N7 on C8 axial; C9 on C8 equatorial; C16 on C15 equatorial", "relative_energy_kcal_per_mol": 4.30}
{"conformer": "5", "shape": "S4-C5-O6-H23 43°; N7-C8-C9-C10 52°; C15-C16-P17-C18 165°; N7 on C8 axial; C9 on C8 equatorial; C16 on C15 equatorial", "relative_energy_kcal_per_mol": 4.89}

C#C[C@H]1S[C@H](O)N[C@@]2(CC)CNCC[C@@H]2[C@H]1P(C)C:

{"conformer": "1", "shape": "S4-C5-O6-H23 -145°; N7-C8-C9-C10 59°; C15-C16-P17-C18 93°; N7 on C8 equatorial; C9 on C8 axial; C16 on C15 equatorial", "relative_energy_kcal_per_mol": 0.00}
{"conformer": "2", "shape": "S4-C5-O6-H23 52°; N7-C8-C9-C10 60°; C15-C16-P17-C18 179°; N7 on C8 equatorial; C9 on C8 axial; C16 on C15 equatorial", "relative_energy_kcal_per_mol": 1.17}
{"conformer": "3", "shape": "S4-C5-O6-H23 -147°; N7-C8-C9-C10 -176°; C15-C16-P17-C18 94°; N7 on C8 equatorial; C9 on C8 axial; C16 on C15 equatorial", "relative_energy_kcal_per_mol": 3.49}
{"conformer": "4", "shape": "S4-C5-O6-H23 -40°; N7-C8-C9-C10 56°; C15-C16-P17-C18 12°; N7 on C8 equatorial; C9 on C8 axial; C16 on C15 equatorial", "relative_energy_kcal_per_mol": 3.59}

[SiH3][C@H]1C[C@H]1/C=C\S:

{"conformer": "1", "shape": "C3-C4-C5-C6 161°; C5-C6-S7-H17 -11°", "relative_energy_kcal_per_mol": 0.00}
{"conformer": "2", "shape": "C3-C4-C5-C6 -65°; C5-C6-S7-H17 2°", "relative_energy_kcal_per_mol": 0.75}
{"conformer": "3", "shape": "C3-C4-C5-C6 -58°; C5-C6-S7-H17 179°", "relative_energy_kcal_per_mol": 0.94}

[SiH3][C@H]1C[C@@H]1/C=C/S:

{"conformer": "1", "shape": "C3-C4-C5-C6 25°; C5-C6-S7-H17 1°", "relative_energy_kcal_per_mol": 0.00}
{"conformer": "2", "shape": "C3-C4-C5-C6 -90°; C5-C6-S7-H17 148°", "relative_energy_kcal_per_mol": 0.03}
{"conformer": "3", "shape": "C3-C4-C5-C6 19°; C5-C6-S7-H17 -149°", "relative_energy_kcal_per_mol": 0.06}
{"conformer": "4", "shape": "C3-C4-C5-C6 -34°; C5-C6-S7-H17 0°", "relative_energy_kcal_per_mol": 1.06}